# Computed geometry (isolated molecules, Å, at the energy minimum)

## NN[C@@](F)(S)C(=O)Oc1cncnn1, C5H6FN5O2S

20
C5H6FN5O2S
N -2.5585 -1.1638 -0.3428
N -2.2275 -0.2860 -1.4064
C -0.9533 -0.5985 -1.9109
F -0.9064 -1.8291 -2.5380
S -0.4498 0.5857 -3.1926
C 0.0678 -0.6607 -0.7727
O 0.8346 -1.5504 -0.5811
O 0.0060 0.4917 -0.0497
C 0.8878 0.6174 0.9964
C 2.2698 0.4663 0.8299
N 3.0673 0.6716 1.8574
C 2.4458 1.0137 2.9975
N 1.1445 1.1712 3.1798
N 0.3364 0.9622 2.1337
H -3.0200 -1.9998 -0.6770
H -3.1594 -0.6717 0.3004
H -2.9065 -0.2485 -2.1573
H -0.6452 1.6537 -2.4113
H 2.7018 0.1875 -0.1205
H 3.0648 1.1872 3.8651

Rotational constants (GHz): 1.317, 0.353, 0.328

## NN[C@@H](N)c1ccc(F)cc1, C7H10FN3

21
C7H10FN3
N -2.7283 0.0691 -1.8634
N -1.6828 0.5107 -0.9907
C -0.9532 -0.6424 -0.4891
N -0.4629 -1.4697 -1.5923
C 0.1921 -0.1452 0.3557
C 1.4333 0.1442 -0.2076
C 2.4690 0.6479 0.5739
C 2.2387 0.8541 1.9205
F 3.2350 1.3357 2.6833
C 1.0191 0.5799 2.5133
C -0.0028 0.0795 1.7169
H -3.4764 0.7441 -1.8047
H -2.4077 0.0434 -2.8247
H -1.0245 1.0972 -1.4953
H -1.6588 -1.1833 0.1477
H 0.1257 -2.2116 -1.2334
H -1.2603 -1.9155 -2.0293
H 1.5900 -0.0324 -1.2622
H 3.4376 0.8756 0.1545
H 0.8845 0.7550 3.5701
H -0.9673 -0.1362 2.1568

Rotational constants (GHz): 3.066, 0.539, 0.504

## NN[C@@H](N)c1cocc1C(=O)N[C@@H]1C[C@@H]2CNCC[C@@H]2CNCN1, C15H27N7O2

51
C15H27N7O2
N 2.6937 3.9929 1.3706
N 1.7092 3.6550 0.3985
C 1.9020 4.3051 -0.8966
N 3.1491 3.8181 -1.4529
C 0.6719 4.0273 -1.7098
C -0.1913 4.9307 -2.2331
O -1.2259 4.3155 -2.8705
C -1.0239 2.9834 -2.7314
C 0.1154 2.7372 -2.0349
C 0.7017 1.4072 -1.7384
O 1.8804 1.1493 -1.9477
N -0.1638 0.4889 -1.2482
C 0.3179 -0.8271 -0.8094
C -0.8996 -1.6874 -0.4905
C -0.5358 -3.0663 0.0829
C -1.4189 -4.1525 -0.5463
N -2.8219 -4.0928 -0.1543
C -2.9677 -4.1395 1.2963
C -2.1253 -3.1042 2.0389
C -0.6581 -3.1874 1.6132
C 0.2358 -2.2687 2.4524
N -0.0043 -0.8367 2.3377
C 0.9031 -0.0976 1.4901
N 1.2847 -0.7796 0.2582
H 2.9342 4.9799 1.2858
H 3.5293 3.4894 1.1042
H 0.8126 3.9283 0.7782
H 2.0025 5.3960 -0.7858
H 3.4133 4.3776 -2.2517
H 3.0193 2.8608 -1.7675
H -0.2108 6.0055 -2.2343
H -1.7434 2.3405 -3.2053
H -1.0624 0.8154 -0.9370
H 0.8394 -1.2615 -1.6625
H -1.5683 -1.1425 0.1788
H -1.4503 -1.8122 -1.4278
H 0.5023 -3.2746 -0.1902
H -1.3606 -4.0984 -1.6348
H -1.0416 -5.1351 -0.2498
H -3.2390 -3.2405 -0.5097
H -2.6629 -5.1393 1.6185
H -4.0239 -4.0312 1.5421
H -2.5333 -2.1072 1.8414
H -2.2036 -3.2641 3.1173
H -0.3266 -4.2060 1.8551
H 1.2783 -2.4496 2.1915
H 0.1045 -2.5657 3.4977
H -0.9675 -0.6292 2.1338
H 0.4588 0.8881 1.3125
H 1.8370 0.0708 2.0281
H 2.1341 -0.3661 -0.1035

Rotational constants (GHz): 0.457, 0.120, 0.107

## NN[C@@H](N)c1cocc1C(=O)N[C@@H]1C[C@@H]2CNCC[C@H]2CNCN1, C15H27N7O2

51
C15H27N7O2
N -3.9589 1.9587 -0.8293
N -2.9025 2.6190 -0.1308
C -2.9983 2.3071 1.2886
N -2.6750 0.8906 1.4300
C -2.0495 3.1724 2.0540
C -2.4524 4.0970 2.9616
O -1.3994 4.7840 3.4692
C -0.2934 4.2889 2.8648
C -0.6080 3.2993 1.9899
C 0.4555 2.5992 1.2194
O 1.5957 3.0591 1.1844
N 0.1043 1.4564 0.6091
C 1.0830 0.7016 -0.1670
C 0.3182 -0.3646 -0.9524
C 1.2218 -1.4500 -1.5450
C 1.1409 -1.4930 -3.0712
N 2.0310 -2.4697 -3.6863
C 1.8379 -3.7998 -3.1167
C 1.9019 -3.8398 -1.5922
C 0.9238 -2.8413 -0.9806
C 0.9350 -2.8967 0.5502
N 2.0792 -2.2234 1.1563
C 1.8408 -0.8528 1.6081
N 2.1691 0.1548 0.6198
H -3.6391 1.7736 -1.7687
H -4.7868 2.5418 -0.8864
H -2.9513 3.6246 -0.2466
H -4.0139 2.5225 1.6592
H -3.3249 0.3726 0.8488
H -2.8159 0.6008 2.3894
H -3.4236 4.3707 3.3333
H 0.6511 4.7192 3.1394
H -0.8394 1.1005 0.7416
H 1.5549 1.4030 -0.8564
H -0.4323 -0.8102 -0.2944
H -0.2445 0.1463 -1.7379
H 2.2535 -1.2135 -1.2719
H 0.1163 -1.7370 -3.3742
H 1.3701 -0.5085 -3.4838
H 2.9885 -2.1806 -3.5237
H 0.8542 -4.1524 -3.4418
H 2.5775 -4.4711 -3.5536
H 1.6772 -4.8513 -1.2413
H 2.9119 -3.5925 -1.2523
H -0.0907 -3.1232 -1.2986
H -0.0040 -2.4843 0.9441
H 0.9563 -3.9486 0.8438
H 2.4102 -2.7633 1.9404
H 0.7976 -0.7414 1.9477
H 2.4843 -0.6837 2.4697
H 2.6624 0.9291 1.0404

Rotational constants (GHz): 0.441, 0.122, 0.110

## NN[C@@H](/N=N/C1CC1)c1n[nH]c(C(F)(F)F)n1, C7H10F3N7

27
C7H10F3N7
N -2.4693 0.9625 -1.7216
N -2.0691 0.2694 -0.5397
C -1.1039 -0.7380 -0.8635
N 0.2272 -0.2868 -1.3717
N 0.3769 0.9408 -1.2962
C 1.6653 1.3730 -1.7390
C 1.7054 2.7333 -2.3794
C 2.2273 2.5509 -0.9906
C -0.8152 -1.5502 0.3566
N -0.8970 -2.8694 0.3873
N -0.5474 -3.1495 1.6577
C -0.2782 -2.0128 2.3155
C 0.1306 -1.9769 3.7542
F 1.3032 -1.3779 3.9166
F -0.7625 -1.3397 4.5025
F 0.2373 -3.2307 4.2195
N -0.4315 -0.9739 1.5304
H -3.3926 1.3328 -1.5499
H -1.8361 1.7334 -1.9038
H -1.6655 0.9016 0.1436
H -1.5095 -1.3819 -1.6403
H 2.3273 0.5930 -2.0883
H 0.7595 3.2386 -2.4967
H 2.4109 2.8688 -3.1836
H 1.6278 2.9265 -0.1763
H 3.2939 2.5605 -0.8325
H -0.5149 -4.0973 1.9891

Rotational constants (GHz): 0.754, 0.237, 0.206

## NN[C@@H](N[C@H]1C[C@@H](C(N)=O)c2nn[nH]c2O1)n1ccnc1, C10H15N9O2

36
C10H15N9O2
N 2.5781 2.2149 2.3554
N 2.4293 1.3222 1.2073
C 1.1016 1.5082 0.6665
N 1.0675 0.8543 -0.5979
C 0.0316 1.1728 -1.5093
C 0.0256 0.2235 -2.7075
C -0.4153 -1.2189 -2.3965
C 0.7224 -2.1221 -1.9167
N 0.3398 -3.3905 -1.6485
O 1.8739 -1.7300 -1.8067
C -1.4853 -1.1527 -1.3644
N -2.2389 -2.1585 -0.8450
N -2.9936 -1.6801 0.1045
N -2.7338 -0.3557 0.1957
C -1.7924 -0.0038 -0.6962
O -1.2987 1.2247 -0.8682
N 0.1517 0.9899 1.6534
C 0.1365 -0.2799 2.1870
C -1.0010 -0.3450 2.9418
N -1.6932 0.8467 2.8792
C -0.9658 1.6164 2.1002
H 2.0059 1.7931 3.0824
H 3.5283 2.0602 2.6761
H 3.0625 1.6772 0.5000
H 0.8327 2.5631 0.5384
H 1.3914 -0.1039 -0.6045
H 0.1297 2.2039 -1.8450
H 1.0260 0.2180 -3.1358
H -0.6645 0.6390 -3.4401
H -0.8004 -1.6675 -3.3152
H -0.6359 -3.5774 -1.4694
H 1.0243 -3.9854 -1.2156
H -3.0943 0.1772 0.9733
H 0.9235 -0.9849 1.9898
H -1.3659 -1.1754 3.5197
H -1.2036 2.6264 1.8118

Rotational constants (GHz): 0.457, 0.316, 0.247